## Conformers, calculated (isolated molecules, atoms numbered as in the SMILES, hydrogens last, ±0.1 kcal/mol)

### CC(=O)NC/C=C/C1CC1

conformer: shape | ΔE (kcal/mol)
- 1: C1-C2-N4-C5 175°; C2-N4-C5-C6 -98°; N4-C5-C6-C7 -121°; C6-C7-C8-C9 18° | 0.00
- 2: C1-C2-N4-C5 -178°; C2-N4-C5-C6 118°; N4-C5-C6-C7 120°; C6-C7-C8-C9 -19° | 0.00
- 3: C1-C2-N4-C5 -174°; C2-N4-C5-C6 88°; N4-C5-C6-C7 121°; C6-C7-C8-C9 -19° | 0.00
- 4: C1-C2-N4-C5 175°; C2-N4-C5-C6 -99°; N4-C5-C6-C7 -118°; C6-C7-C8-C9 -91° | 0.09
- 5: C1-C2-N4-C5 -176°; C2-N4-C5-C6 96°; N4-C5-C6-C7 -6°; C6-C7-C8-C9 93° | 0.50

### CC(=O)NC/C=C\C1CC1

- 1: C1-C2-N4-C5 178°; C2-N4-C5-C6 148°; N4-C5-C6-C7 115°; C6-C7-C8-C9 144° | 0.00
- 2: C1-C2-N4-C5 178°; C2-N4-C5-C6 -129°; N4-C5-C6-C7 -117°; C6-C7-C8-C9 147° | 0.01
- 3: C1-C2-N4-C5 177°; C2-N4-C5-C6 157°; N4-C5-C6-C7 113°; C6-C7-C8-C9 -146° | 0.04
- 4: C1-C2-N4-C5 175°; C2-N4-C5-C6 -85°; N4-C5-C6-C7 -125°; C6-C7-C8-C9 132° | 1.82

### CC(=O)NC/C=C/C=O

- 1: C1-C2-N4-C5 -178°; C2-N4-C5-C6 97°; N4-C5-C6-C7 -4°; C6-C7-C8-O9 -179° | 0.00
- 2: C1-C2-N4-C5 175°; C2-N4-C5-C6 -81°; N4-C5-C6-C7 -123°; C6-C7-C8-O9 -180° | 0.02
- 3: C1-C2-N4-C5 -177°; C2-N4-C5-C6 82°; N4-C5-C6-C7 125°; C6-C7-C8-O9 -180° | 0.03
- 4: C1-C2-N4-C5 180°; C2-N4-C5-C6 -101°; N4-C5-C6-C7 5°; C6-C7-C8-O9 179° | 0.05

### CC(=O)NC/C=C\C=O

- 1: C1-C2-N4-C5 174°; C2-N4-C5-C6 -75°; N4-C5-C6-C7 -74°; C6-C7-C8-O9 15°; hydrogen bond N4-H···O9 2.28 Å | 0.00
- 2: C1-C2-N4-C5 175°; C2-N4-C5-C6 -83°; N4-C5-C6-C7 109°; C6-C7-C8-O9 174° | 1.48
- 3: C1-C2-N4-C5 178°; C2-N4-C5-C6 75°; N4-C5-C6-C7 147°; C6-C7-C8-O9 10° | 1.48
- 4: C1-C2-N4-C5 176°; C2-N4-C5-C6 -82°; N4-C5-C6-C7 -126°; C6-C7-C8-O9 -180° | 1.53
- 5: C1-C2-N4-C5 -178°; C2-N4-C5-C6 86°; N4-C5-C6-C7 126°; C6-C7-C8-O9 179° | 1.56

### CC(=O)NC/C=C/Cc1ccccc1

- 1: C1-C2-N4-C5 176°; C2-N4-C5-C6 -93°; N4-C5-C6-C7 -118°; C6-C7-C8-C9 -119°; C7-C8-C9-C10 73° | 0.00
- 2: C1-C2-N4-C5 -175°; C2-N4-C5-C6 116°; N4-C5-C6-C7 121°; C6-C7-C8-C9 3°; C7-C8-C9-C10 -89° | 0.05
- 3: C1-C2-N4-C5 -179°; C2-N4-C5-C6 -127°; N4-C5-C6-C7 -117°; C6-C7-C8-C9 -118°; C7-C8-C9-C10 74° | 0.07
- 4: C1-C2-N4-C5 -174°; C2-N4-C5-C6 116°; N4-C5-C6-C7 120°; C6-C7-C8-C9 3°; C7-C8-C9-C10 -92° | 0.09
- 5: C1-C2-N4-C5 -177°; C2-N4-C5-C6 115°; N4-C5-C6-C7 121°; C6-C7-C8-C9 -118°; C7-C8-C9-C10 -120° | 0.12

### CC(=O)NC/C=C\Cc1ccccc1

- 1: C1-C2-N4-C5 174°; C2-N4-C5-C6 -89°; N4-C5-C6-C7 111°; C6-C7-C8-C9 -132°; C7-C8-C9-C10 93° | 0.00
- 2: C1-C2-N4-C5 173°; C2-N4-C5-C6 -84°; N4-C5-C6-C7 114°; C6-C7-C8-C9 -134°; C7-C8-C9-C10 -97° | 0.02
- 3: C1-C2-N4-C5 -175°; C2-N4-C5-C6 86°; N4-C5-C6-C7 95°; C6-C7-C8-C9 -60°; C7-C8-C9-C10 -52° | 0.34
- 4: C1-C2-N4-C5 176°; C2-N4-C5-C6 -88°; N4-C5-C6-C7 -96°; C6-C7-C8-C9 60°; C7-C8-C9-C10 -128° | 0.35
- 5: C1-C2-N4-C5 170°; C2-N4-C5-C6 162°; N4-C5-C6-C7 96°; C6-C7-C8-C9 -59°; C7-C8-C9-C10 -53° | 0.63